A relaxed molecule: computed positions (Å); atoms in the order of the SMILES, hydrogens last

| atom | x (Å) | y (Å) | z (Å) |
| --- | --- | --- | --- |
| O1 | 1.049 | 3.405 | 1.428 |
| O2 | 0.888 | 2.316 | 2.370 |
| C3 | 1.204 | 1.114 | 1.694 |
| C4 | 0.034 | 0.572 | 0.902 |
| O5 | -0.316 | 1.568 | -0.060 |
| C6 | 0.371 | -0.750 | 0.234 |
| C7 | -0.794 | -1.324 | -0.529 |
| C8 | -1.035 | -0.908 | -1.962 |
| C9 | -0.544 | -2.293 | -1.645 |
| H10 | 0.332 | 3.211 | 0.804 |
| H11 | 2.071 | 1.275 | 1.050 |
| H12 | 1.463 | 0.406 | 2.483 |
| H13 | -0.807 | 0.432 | 1.592 |
| H14 | -1.008 | 1.204 | -0.618 |
| H15 | 1.213 | -0.598 | -0.447 |
| H16 | 0.694 | -1.460 | 1.001 |
| H17 | -1.681 | -1.509 | 0.064 |
| H18 | -2.054 | -0.802 | -2.302 |
| H19 | -0.329 | -0.224 | -2.408 |
| H20 | 0.484 | -2.521 | -1.879 |
| H21 | -1.234 | -3.114 | -1.771 |

SMILES: OOC[C@@H](O)CC1CC1